Geometry, calculated (isolated molecules, Å, at the energy minimum):

18
C7H8N2O
C -0.239 3.538 0.094
H 2.486 -0.911 -0.348
H 0.870 -3.077 0.238
H -0.621 -2.764 -1.629
H -0.463 -2.634 1.285
O -0.596 -0.104 0.374
C 0.385 -1.040 0.174
H -1.342 2.306 1.363
H -1.843 -2.400 -0.627
C -0.028 -2.465 0.300
C -0.938 2.281 0.350
H -1.784 2.205 -0.334
C -0.025 1.115 0.180
C 1.285 0.988 -0.134
N -0.986 -2.933 -0.700
C 1.550 -0.423 -0.139
N 0.322 4.527 -0.111
H 1.968 1.793 -0.337

Structure: N#CCc1ccc(CN)o1

34
C13H11BrF3N5O
O -3.666 -0.062 -1.522
C 2.535 -0.891 2.546
F -1.941 3.512 -3.550
H 2.127 2.802 3.334
H -0.594 -0.033 -2.203
C 2.383 -0.036 1.457
H -3.159 -2.174 -0.595
C 0.101 -1.408 -0.172
C 2.385 -0.568 0.047
C 2.241 1.763 3.069
H 3.066 0.019 -0.567
F 2.436 1.174 5.312
N -1.415 -0.362 -1.722
H 0.749 0.416 -0.737
H 2.629 -1.954 2.370
N 2.558 -0.496 3.823
C -2.612 0.215 -2.052
N -0.463 -3.224 1.138
H -1.880 0.950 -3.961
F -0.598 2.366 -2.265
N 0.443 -2.339 0.702
C -2.502 1.280 -3.129
H -2.393 -3.858 1.109
H -3.506 1.484 -3.489
C 2.414 0.785 4.039
N 1.083 -0.530 -0.612
C 2.231 1.316 1.761
H 2.728 -1.598 0.055
H -2.419 2.944 -1.706
C -1.705 -3.132 0.699
C -1.914 2.560 -2.591
C -1.201 -1.316 -0.723
C -2.140 -2.194 -0.247
Br 1.998 2.590 0.383

Structure: O=C(CC(F)F)Nc1ccnnc1NCc1cnc(F)cc1Br

38
C11H20F3NO3
H 2.299 -0.049 0.667
H 2.856 0.233 2.301
H -1.770 -3.644 -2.245
H 1.615 -1.671 -1.564
C -0.737 0.004 0.087
H 0.383 2.415 -1.717
O -2.076 0.567 -0.403
H 0.975 -3.276 -2.007
C 1.810 2.389 -0.125
H 2.579 1.927 -0.750
C -3.188 0.569 0.314
C 2.064 1.988 1.328
O -1.406 -3.351 -1.406
H -0.352 2.509 -0.141
H -1.527 -1.926 0.583
C 0.449 2.023 -0.701
F -3.207 1.504 1.279
H 0.707 0.249 3.232
C 1.049 -2.233 -2.309
C 0.760 -0.069 2.188
N 0.230 0.577 -0.757
H 0.174 -1.926 0.155
H 1.341 2.483 1.983
C -0.549 0.390 1.546
C -1.187 -1.967 -1.501
F -4.215 0.828 -0.494
H -1.373 -0.033 2.119
C 2.061 0.474 1.592
C -0.797 -1.508 -0.105
O -0.241 -1.665 -2.506
H -0.641 1.472 1.633
H 3.039 2.391 1.607
H 1.934 3.471 -0.219
H 0.800 -1.160 2.211
F -3.449 -0.601 0.926
H 1.558 -2.169 -3.266
H 0.115 0.237 -1.701
H -2.086 -1.451 -1.833

Structure: CO[C@@H](O)C[C@@]1(OC(F)(F)F)CCCCCCN1

38
C11H20F3NO3
C 3.359 -0.695 0.488
C -2.038 1.558 0.163
F -2.369 -1.098 -2.867
H 3.137 -1.689 2.369
H 1.020 -0.450 2.097
N 0.903 0.648 -0.368
F -1.128 -2.584 -1.936
H -0.666 0.882 1.623
H 2.558 -1.739 -1.223
H 4.424 -0.925 0.547
C -3.905 2.874 0.681
H -2.583 1.211 -0.721
C 0.248 -1.572 0.410
H -4.640 2.999 1.470
H 1.440 0.050 -2.333
H -1.897 -0.289 1.162
H -1.601 3.113 -0.933
C -0.187 -0.219 -0.147
F -2.629 -1.571 -0.781
O -2.951 1.943 1.147
H -3.447 3.842 0.468
O -1.190 2.629 -0.214
H 0.814 -2.159 2.398
C 1.902 0.326 -1.381
H 0.563 1.591 -0.486
H -4.405 2.502 -0.219
C -1.710 -1.390 -1.747
H -0.649 -2.137 0.659
O -0.853 -0.412 -1.496
H 3.233 0.319 0.873
H 3.793 -0.588 -1.625
C 2.925 -0.741 -0.981
H 0.759 -2.135 -0.367
C 1.146 -1.437 1.651
C 2.632 -1.683 1.400
C -1.204 0.455 0.778
H 2.442 1.258 -1.545
H 2.756 -2.690 0.987

Structure: CO[C@@H](O)C[C@]1(OC(F)(F)F)CCCCCCN1

20
C7H8FN3O
O 1.456 1.384 1.718
C -0.048 0.130 -0.167
H 1.756 -2.816 2.127
N 1.257 0.003 1.941
H 0.628 -1.374 -1.537
H -1.959 2.810 -1.035
N 0.769 -2.608 2.214
N 0.391 -1.914 1.043
F -1.840 1.858 -3.425
C -0.537 0.122 -2.537
C -1.252 1.291 -2.360
C 0.062 -0.460 -1.426
C 0.565 -0.536 1.003
H 2.055 1.607 2.433
H -0.859 1.775 0.947
H -0.522 -2.204 0.730
C -1.387 1.899 -1.124
C -0.775 1.314 -0.025
H 0.694 -1.966 2.999
H -0.454 -0.314 -3.521

Structure: NN/C(=N/O)c1ccc(F)cc1

19
C8H9FO
H -0.569 -1.003 -1.922
C -0.669 1.372 -0.867
F 2.073 -2.060 2.637
C 0.089 0.491 0.087
H -1.207 2.145 -0.315
C 0.192 -0.732 2.182
C -0.470 0.128 1.315
C -1.674 0.572 -1.690
C 1.426 -1.229 1.803
H -0.229 -1.014 3.136
H 1.783 0.240 -1.202
H -2.205 1.230 -2.374
C 1.334 -0.034 -0.256
C 2.014 -0.898 0.598
H -2.409 0.109 -1.025
H 2.981 -1.305 0.343
O -1.049 -0.406 -2.501
H -1.434 0.528 1.600
H 0.023 1.868 -1.548

Structure: OCCc1ccc(F)cc1